# Conformers (calculated, isolated molecules, atoms numbered as in the SMILES, hydrogens last, from a machine-learned potential, ±0.4 kJ/mol)

## C[Si](C)(C)C[C@@H](O)C#N

conformer  shape                                                       ΔE (kJ/mol)
1          C1-Si2-C5-C6 159°; Si2-C5-C6-O7 56°; C5-C6-O7-H22 178°      0.0
2          C1-Si2-C5-C6 -155°; Si2-C5-C6-O7 176°; C5-C6-O7-H22 54°     0.2
3          C1-Si2-C5-C6 -157°; Si2-C5-C6-O7 -180°; C5-C6-O7-H22 -179°  0.5
4          C1-Si2-C5-C6 -163°; Si2-C5-C6-O7 -47°; C5-C6-O7-H22 -177°   1.8
5          C1-Si2-C5-C6 85°; Si2-C5-C6-O7 -177°; C5-C6-O7-H22 -45°     6.1

## C#C[C@@]12NC[C@@H](C(=O)COC)[C@H]([Si](C)(C)CP(C)C)[C@@H]1COCS2

conformer  shape                                                                                                                                                                                                                                                                   ΔE (kJ/mol)
1          C5-C6-C7-O8 -123°; C6-C7-C9-O10 30°; C7-C9-O10-C11 -174°; C6-C12-Si13-C14 -42°; C12-Si13-C16-P17 150°; C2 on C3 axial; S24 on C3 equatorial; C7 on C6 equatorial; Si13 on C12 equatorial; C21 on C20 axial; C2 on C3 equatorial; N4 on C3 axial; C12 on C20 equatorial  0.0
2          C5-C6-C7-O8 36°; C6-C7-C9-O10 44°; C7-C9-O10-C11 -177°; C6-C12-Si13-C14 -48°; C12-Si13-C16-P17 -54°                                                                                                                                                                     14.4
3          C5-C6-C7-O8 107°; C6-C7-C9-O10 176°; C7-C9-O10-C11 -73°; C6-C12-Si13-C14 67°; C12-Si13-C16-P17 66°                                                                                                                                                                      22.3
4          C5-C6-C7-O8 117°; C6-C7-C9-O10 -29°; C7-C9-O10-C11 -79°; C6-C12-Si13-C14 -47°; C12-Si13-C16-P17 -162°                                                                                                                                                                   23.5
5          C5-C6-C7-O8 112°; C6-C7-C9-O10 -27°; C7-C9-O10-C11 -80°; C6-C12-Si13-C14 -176°; C12-Si13-C16-P17 69°                                                                                                                                                                    24.6